Calculated bond strengths (gas phase, 298.15 K, some bonds left out, machine-learned potential, ±2 kJ/mol):

COC(=O)C1CCC(=O)C(N(C)C)C1:

bond,radicals formed,bond dissociation enthalpy (kJ/mol)
C-O,[CH3] (methyl radical) + CN(C)C1CC(C([O])=O)CCC1=O,373
C-O,C[O] (methoxy radical) + CN(C)C1CC([C]=O)CCC1=O,420
C-C,CO[C]=O + CN(C)C1C[CH]CCC1=O,390
C-N,COC(=O)C1C[CH]C(=O)CC1 + C[N]C,295
C-N,C[N]C1CC(C(=O)OC)CCC1=O + [CH3] (methyl radical),324
C-H,COC(=O)[C]1CCC(=O)C(N(C)C)C1 + [H] (hydrogen atom),379
C-H,COC(=O)C1[CH]CC(=O)C(N(C)C)C1 + [H] (hydrogen atom),416
C-H,COC(=O)C1C[CH]C(=O)C(N(C)C)C1 + [H] (hydrogen atom),388
C-H,COC(=O)C1CCC(=O)[C](N(C)C)C1 + [H] (hydrogen atom),332
C-H,[CH2]N(C)C1CC(C(=O)OC)CCC1=O + [H] (hydrogen atom),391
C-H,COC(=O)C1[CH]C(N(C)C)C(=O)CC1 + [H] (hydrogen atom),412

Cc1ccc(COC(=O)CO)cc1:

bond,radicals formed,bond dissociation enthalpy (kJ/mol)
C-C,[CH3] (methyl radical) + O=C(CO)OCc1cc[c]cc1,433
C-C,Cc1cc[c]cc1 + [CH2]OC(=O)CO,431
C-O,[CH2]c1ccc(C)cc1 + [O]C(=O)CO,334
C-O,Cc1ccc(C[O])cc1 + O=[C]CO,426
C-C,Cc1ccc(CO[C]=O)cc1 + [CH2]O,379
C-O,[CH2]C(=O)OCc1ccc(C)cc1 + [OH] (hydroxyl radical),382
C-H,[CH2]c1ccc(COC(=O)CO)cc1 + [H] (hydrogen atom),375
C-H,Cc1[c]cc(COC(=O)CO)cc1 + [H] (hydrogen atom),472
C-H,Cc1c[c]c(COC(=O)CO)cc1 + [H] (hydrogen atom),472
C-H,Cc1ccc([CH]OC(=O)CO)cc1 + [H] (hydrogen atom),375
C-H,Cc1ccc(COC(=O)[CH]O)cc1 + [H] (hydrogen atom),355
O-H,Cc1ccc(COC(=O)C[O])cc1 + [H] (hydrogen atom),459

O=C(OC[N+](=O)[O-])C(O)C1CC1:

bond,radicals formed,bond dissociation enthalpy (kJ/mol)
C-O,O=[C]C(O)C1CC1 + [O]C[N+](=O)[O-],419
C-C,O=[C]OC[N+](=O)[O-] + O[CH]C1CC1,386
C-O,O=C([CH]C1CC1)OC[N+](=O)[O-] + [OH] (hydroxyl radical),356
C-C,O=C([CH]O)OC[N+](=O)[O-] + [CH]1CC1,354
C-H,O=C(O[CH][N+](=O)[O-])C(O)C1CC1 + [H] (hydrogen atom),420
C-H,O=C(OC[N+](=O)[O-])[C](O)C1CC1 + [H] (hydrogen atom),332
O-H,[O]C(C(=O)OC[N+](=O)[O-])C1CC1 + [H] (hydrogen atom),461
C-H,O=C(OC[N+](=O)[O-])C(O)[C]1CC1 + [H] (hydrogen atom),454
C-H,O=C(OC[N+](=O)[O-])C(O)C1[CH]C1 + [H] (hydrogen atom),457
C-N,[CH2]OC(=O)C(O)C1CC1 + O=[N+][O-],244

Cc1nsc(C=Cc2cc(N)ccn2)n1:

bond,radicals formed,bond dissociation enthalpy (kJ/mol)
C-C,[CH3] (methyl radical) + Nc1ccnc(C=Cc2n[c]ns2)c1,448
C-C,Cc1n[c]sn1 + [CH]=Cc1cc(N)ccn1,504
C-C,[CH]=Cc1nc(C)ns1 + Nc1c[c]ncc1,484
C-N,Cc1nsc(C=Cc2c[c]ccn2)n1 + [NH2] (amino radical),446
C-H,[CH2]c1nsc(C=Cc2cc(N)ccn2)n1 + [H] (hydrogen atom),388
C-H,Cc1nsc([C]=Cc2cc(N)ccn2)n1 + [H] (hydrogen atom),472
C-H,Cc1nsc(C=[C]c2cc(N)ccn2)n1 + [H] (hydrogen atom),457
C-H,Cc1nsc(C=Cc2[c]c(N)ccn2)n1 + [H] (hydrogen atom),476
N-H,Cc1nsc(C=Cc2cc([NH])ccn2)n1 + [H] (hydrogen atom),404
C-H,Cc1nsc(C=Cc2cc(N)[c]cn2)n1 + [H] (hydrogen atom),478
C-H,Cc1nsc(C=Cc2cc(N)c[c]n2)n1 + [H] (hydrogen atom),448

CN(C)CNC(=O)C(N)Cc1ccccc1:

bond,radicals formed,bond dissociation enthalpy (kJ/mol)
C-N,[CH3] (methyl radical) + C[N]CNC(=O)C(N)Cc1ccccc1,338
C-N,C[N]C + [CH2]NC(=O)C(N)Cc1ccccc1,317
C-N,[CH2]N(C)C + [NH]C(=O)C(N)Cc1ccccc1,395
C-N,CN(C)C[NH] + NC([C]=O)Cc1ccccc1,419
C-C,CN(C)CN[C]=O + N[CH]Cc1ccccc1,351
C-N,CN(C)CNC(=O)[CH]Cc1ccccc1 + [NH2] (amino radical),356
C-C,CN(C)CNC(=O)[CH]N + [CH2]c1ccccc1 (benzyl radical),270
C-C,[CH2]C(N)C(=O)NCN(C)C + [c]1ccccc1 (phenyl radical),442
C-H,[CH2]N(C)CNC(=O)C(N)Cc1ccccc1 + [H] (hydrogen atom),386
C-H,CN(C)[CH]NC(=O)C(N)Cc1ccccc1 + [H] (hydrogen atom),398
N-H,CN(C)C[N]C(=O)C(N)Cc1ccccc1 + [H] (hydrogen atom),456
C-H,CN(C)CNC(=O)[C](N)Cc1ccccc1 + [H] (hydrogen atom),357
N-H,CN(C)CNC(=O)C([NH])Cc1ccccc1 + [H] (hydrogen atom),425
C-H,CN(C)CNC(=O)C(N)[CH]c1ccccc1 + [H] (hydrogen atom),381
C-H,CN(C)CNC(=O)C(N)Cc1[c]cccc1 + [H] (hydrogen atom),475
C-H,CN(C)CNC(=O)C(N)Cc1c[c]ccc1 + [H] (hydrogen atom),470
C-H,CN(C)CNC(=O)C(N)Cc1cc[c]cc1 + [H] (hydrogen atom),472

CCc1ccc(-c2ccccc2)[nH]1:

bond,radicals formed,bond dissociation enthalpy (kJ/mol)
C-C,[CH3] (methyl radical) + [CH2]c1ccc(-c2ccccc2)[nH]1,306
C-C,[CH2]C (ethyl radical) + [c]1ccc(-c2ccccc2)[nH]1,460
C-C,CCc1cc[c][nH]1 + [c]1ccccc1 (phenyl radical),529
C-H,[CH2]Cc1ccc(-c2ccccc2)[nH]1 + [H] (hydrogen atom),423
C-H,C[CH]c1ccc(-c2ccccc2)[nH]1 + [H] (hydrogen atom),351
C-H,CCc1[c]cc(-c2ccccc2)[nH]1 + [H] (hydrogen atom),499
C-H,CCc1c[c]c(-c2ccccc2)[nH]1 + [H] (hydrogen atom),498
C-H,CCc1ccc(-c2[c]cccc2)[nH]1 + [H] (hydrogen atom),466
C-H,CCc1ccc(-c2c[c]ccc2)[nH]1 + [H] (hydrogen atom),471
C-H,CCc1ccc(-c2cc[c]cc2)[nH]1 + [H] (hydrogen atom),473
N-H,CCC1=CC=C(c2ccccc2)[N]1 + [H] (hydrogen atom),358

[SiH3]C1C=CCC1:

bond,radicals formed,bond dissociation enthalpy (kJ/mol)
C-Si,[SiH3] + [CH]1C=CCC1,290
Si-H,[SiH2]C1C=CCC1 + [H] (hydrogen atom),385
C-H,[SiH3][C]1C=CCC1 + [H] (hydrogen atom),338
C-H,[SiH3]C1[C]=CCC1 + [H] (hydrogen atom),477
C-H,[SiH3]C1C=[C]CC1 + [H] (hydrogen atom),477
C-H,[SiH3]C1C=C[CH]C1 + [H] (hydrogen atom),349
C-H,[SiH3]C1[CH]CC=C1 + [H] (hydrogen atom),397

COC(CO)CC(C)=O:

bond,radicals formed,bond dissociation enthalpy (kJ/mol)
C-O,[CH3] (methyl radical) + CC(=O)CC([O])CO,347
C-O,C[O] (methoxy radical) + CC(=O)C[CH]CO,359
C-C,CO[CH]CC(C)=O + [CH2]O,350
C-O,[CH2]C(CC(C)=O)OC + [OH] (hydroxyl radical),400
C-C,CO[CH]CO + [CH2]C(C)=O,339
C-C,[CH2]C(CO)OC + C[C]=O (acetyl radical),348
C-C,COC(CO)C[C]=O + [CH3] (methyl radical),356
C-H,[CH2]OC(CO)CC(C)=O + [H] (hydrogen atom),400
C-H,CO[C](CO)CC(C)=O + [H] (hydrogen atom),387
C-H,COC([CH]O)CC(C)=O + [H] (hydrogen atom),394
O-H,COC(C[O])CC(C)=O + [H] (hydrogen atom),443
C-H,COC([CH]C(C)=O)CO + [H] (hydrogen atom),388
C-H,[CH2]C(=O)CC(CO)OC + [H] (hydrogen atom),403